## Geometry of CC(=O)O[C@H]1NC(=O)[C@@H]1P(C)C, C7H12NO3P (calculated, isolated molecules, Å, at the energy minimum)

24
C7H12NO3P
H 2.813 -3.343 0.293
C -3.466 1.973 -1.602
O 0.324 -0.780 2.630
C -2.115 1.962 -0.958
O -1.631 0.704 -0.850
H 2.715 0.707 -0.073
C 2.824 -0.318 0.283
H -3.768 2.997 -1.787
H 2.690 -0.343 1.365
H -4.179 1.491 -0.936
H -0.365 1.835 1.630
C 0.050 -0.809 0.100
P 1.648 -1.424 -0.596
N -0.318 0.948 1.156
H -3.442 1.406 -2.529
C 0.051 -0.314 1.558
C 1.816 -2.929 0.442
H -0.743 -1.520 -0.124
C -0.340 0.639 -0.250
H 1.666 -2.708 1.498
H 1.091 -3.676 0.120
H 0.356 1.218 -0.853
O -1.513 2.925 -0.559
H 3.836 -0.641 0.043

Rotational constants (GHz): 1.603, 0.447, 0.417